# Bonds broken and formed, computed (gas phase, 298.15 K, bond dissociation enthalpies in kJ/mol, ±1.9 kJ/mol)

N#CC1CCOC1 + O → N#CC1COC(O)C1 + [H][H]
Broken: C-H in N#CC1CCOC1 394.1, O-H in O 496.4
Formed: C-O in N#CC1COC(O)C1 414.7, H-H in [H][H] 435.4
ΔH = 890.5 - 850.1 = 40.4 kJ/mol